## Bond lengths and angles (calculated, gas phase, atoms numbered as in the SMILES, hydrogens last)

### CC(=O)c1ccc2c(C#N)c[nH]c2c1

bond,length (Å)
C1-C2,1.507
C2=O3,1.215
C2-C4,1.495
C4:C5,1.411
C5:C6,1.382
C6:C7,1.398
C7:C8,1.435
C8-C9,1.418
C9#N10,1.159
C8:C11,1.374
C11:N12,1.363
N12:C13,1.379
C13:C14,1.388
C14:C4,1.389
C13:C7,1.409

angle,value (degrees)
C1-C2-O3,120.9
C1-C2-C4,118.7
O3-C2-C4,120.5
C2-C4-C5,121.9
C2-C4-C14,117.4
C5-C4-C14,120.7
C4-C5-C6,121.5
C5-C6-C7,118.3
C6-C7-C8,133.9
C6-C7-C13,119.6
C8-C7-C13,106.5
C7-C8-C9,126.7
C7-C8-C11,107.2
C9-C8-C11,126.2

### CC(=O)c1ccc2c(C(C)=O)c[nH]c2c1

bond,length (Å)
C1-C2,1.508
C2=O3,1.216
C2-C4,1.493
C4:C5,1.410
C5:C6,1.383
C6:C7,1.400
C7:C8,1.439
C8-C9,1.464
C9-C10,1.510
C9=O11,1.219
C8:C12,1.377
C12:N13,1.362
N13:C14,1.382
C14:C15,1.387
C15:C4,1.390
C14:C7,1.410

angle,value (degrees)
C1-C2-O3,120.8
C1-C2-C4,118.6
O3-C2-C4,120.6
C2-C4-C5,122.0
C2-C4-C15,117.5
C5-C4-C15,120.6
C4-C5-C6,121.8
C5-C6-C7,118.4
C6-C7-C8,134.0
C6-C7-C14,119.1
C8-C7-C14,106.9
C7-C8-C9,126.9
C7-C8-C12,106.5
C9-C8-C12,126.6

### CC(=O)c1ccc2c(C=O)c[nH]c2c1

bond,length (Å)
C1-C2,1.507
C2=O3,1.216
C2-C4,1.494
C4:C5,1.410
C5:C6,1.384
C6:C7,1.399
C7:C8,1.438
C8-C9,1.450
C9=O10,1.215
C8:C11,1.377
C11:N12,1.360
N12:C13,1.384
C13:C14,1.386
C14:C4,1.390
C13:C7,1.410

angle,value (degrees)
C1-C2-O3,120.8
C1-C2-C4,118.7
O3-C2-C4,120.5
C2-C4-C5,121.9
C2-C4-C14,117.4
C5-C4-C14,120.7
C4-C5-C6,121.7
C5-C6-C7,118.3
C6-C7-C8,134.0
C6-C7-C13,119.3
C8-C7-C13,106.7
C7-C8-C9,128.5
C7-C8-C11,106.7
C9-C8-C11,124.8

### CC(=O)c1ccc2c(N)c[nH]c2c1

bond,length (Å)
C1-C2,1.509
C2=O3,1.217
C2-C4,1.491
C4:C5,1.412
C5:C6,1.382
C6:C7,1.400
C7:C8,1.430
C8-N9,1.405
C8:C10,1.369
C10:N11,1.385
N11:C12,1.368
C12:C13,1.389
C13:C4,1.390
C12:C7,1.415

angle,value (degrees)
C1-C2-O3,120.5
C1-C2-C4,118.6
O3-C2-C4,120.9
C2-C4-C5,121.8
C2-C4-C13,117.5
C5-C4-C13,120.7
C4-C5-C6,121.3
C5-C6-C7,118.8
C6-C7-C8,133.6
C6-C7-C12,119.4
C8-C7-C12,107.0
C7-C8-N9,124.6
C7-C8-C10,106.9
N9-C8-C10,128.4